Distorted molecules: computed positions (Å) and forces (eV/Å, ±0.009); atoms in the order of the SMILES, hydrogens last

## C[Si](C)(C)/C(CBr)=N\O

Energy above the relaxed shape: 0.164 eV

atom,x (Å),y (Å),z (Å),Fx (eV/Å),Fy (eV/Å),Fz (eV/Å)
C1,-1.391,0.365,-1.633,-2.036,-1.182,0.638
Si2,-0.217,0.504,-0.193,-0.057,-0.045,0.042
C3,1.293,1.456,-0.738,-0.008,0.011,-0.028
C4,-1.014,1.315,1.279,0.009,0.004,0.002
C5,0.384,-1.233,0.318,0.007,-0.003,0.002
C6,1.836,-1.567,0.439,-0.004,0.013,0.022
Br7,2.574,-0.704,2.038,-0.003,-0.003,-0.012
N8,-0.371,-2.225,0.619,0.000,-0.006,0.004
O9,-1.729,-1.882,0.530,-0.015,-0.028,0.022
H10,-2.393,-0.215,-1.327,2.257,1.314,-0.704
H11,-1.659,1.362,-1.987,-0.079,-0.024,0.012
H12,-0.930,-0.169,-2.465,-0.079,-0.054,0.009
H13,1.776,0.987,-1.598,-0.002,0.003,0.005
H14,2.030,1.550,0.059,-0.003,-0.007,0.006
H15,0.999,2.462,-1.043,0.002,-0.001,0.002
H16,-1.875,0.739,1.618,0.000,-0.006,-0.005
H17,-0.307,1.392,2.106,-0.006,0.005,-0.006
H18,-1.352,2.321,1.024,0.002,0.001,0.007
H19,1.991,-2.631,0.574,-0.002,-0.012,0.002
H20,2.429,-1.182,-0.383,0.009,0.007,-0.015
H21,-2.166,-2.696,0.793,0.010,0.011,-0.005

## C=C/C=C(/N)C(=O)CC(C)=O

Energy above the relaxed shape: 0.335 eV

atom,x (Å),y (Å),z (Å),Fx (eV/Å),Fy (eV/Å),Fz (eV/Å)
C1,-3.048,-1.094,2.694,0.660,-0.228,-1.292
C2,-2.052,-0.551,1.956,0.399,0.620,1.106
C3,-1.901,-0.883,0.570,1.450,0.960,-1.418
C4,-0.936,-0.346,-0.286,-1.653,-1.504,-0.745
N5,-0.974,-0.600,-1.692,0.217,0.207,0.874
C6,0.121,0.545,0.092,2.016,1.114,3.369
O7,0.512,0.671,1.286,-0.802,-0.220,-2.294
C8,0.880,1.333,-0.974,0.399,-0.016,1.530
C9,2.062,0.502,-1.395,0.413,-0.015,0.113
C10,3.349,0.756,-0.691,0.655,0.116,0.127
O11,1.962,-0.368,-2.228,-0.261,-0.376,-0.419
H12,-3.157,-0.889,3.717,-0.164,0.291,1.103
H13,-3.699,-1.831,2.245,-0.166,0.038,0.020
H14,-1.304,0.158,2.428,-1.119,-1.003,-0.768
H15,-2.620,-1.541,0.077,0.034,0.099,0.388
H16,-0.062,-0.805,-2.099,-0.218,0.099,0.113
H17,-1.624,-1.328,-1.900,-0.312,-0.349,-0.241
H18,1.222,2.263,-0.491,-0.280,-0.375,-0.321
H19,0.241,1.472,-1.788,-0.813,0.520,-1.358
H20,4.087,-0.008,-0.954,-0.215,0.201,-0.021
H21,3.741,1.750,-0.956,-0.189,-0.289,0.113
H22,3.183,0.740,0.387,-0.048,0.107,0.020

## C[Si](C)(C)[SiH2]OCN

Energy above the relaxed shape: 1.237 eV

atom,x (Å),y (Å),z (Å),Fx (eV/Å),Fy (eV/Å),Fz (eV/Å)
C1,0.364,0.416,-2.388,-4.089,-1.395,-0.759
Si2,-0.290,-0.876,-1.123,2.173,1.157,0.455
C3,1.267,-1.866,-0.708,-2.220,-1.924,2.528
C4,-1.675,-1.864,-1.772,3.641,-4.067,0.441
Si5,-0.899,0.223,0.825,-2.542,-2.060,-0.358
O6,0.255,1.126,1.396,1.566,1.141,1.281
C7,0.053,1.872,2.598,4.085,-0.520,1.210
N8,1.371,2.594,2.902,-2.222,-1.803,1.271
H9,1.127,0.993,-2.027,1.920,1.409,0.845
H10,-0.530,1.051,-2.658,0.979,-0.240,0.289
H11,0.608,-0.085,-3.317,0.407,-0.135,-0.125
H12,2.029,-1.326,-0.187,0.640,0.583,-0.297
H13,1.554,-2.422,-1.550,1.035,-0.392,-1.306
H14,1.031,-2.719,0.057,0.054,1.369,-1.114
H15,-1.953,-2.672,-1.066,-0.048,0.604,-0.251
H16,-2.444,-1.293,-2.013,-3.608,2.332,-1.201
H17,-1.263,-2.414,-2.660,-0.593,0.552,0.460
H18,-1.376,-0.737,1.938,0.284,0.393,-0.622
H19,-2.095,1.051,0.552,-0.195,0.166,0.001
H20,-0.682,2.595,2.392,-1.010,0.926,0.183
H21,-0.173,1.205,3.510,0.126,0.932,-1.580
H22,1.582,3.209,2.156,0.483,0.263,-0.725
H23,2.131,1.928,3.127,-0.868,0.706,-0.624

## FC/C=C\C=N/c1ccc(F)cc1

Energy above the relaxed shape: 3.283 eV

atom,x (Å),y (Å),z (Å),Fx (eV/Å),Fy (eV/Å),Fz (eV/Å)
F1,1.055,-4.589,-1.312,-1.232,-5.193,-4.765
C2,1.241,-3.741,-0.416,1.467,3.434,5.618
C3,0.014,-2.856,-0.311,5.945,6.239,0.437
C4,0.250,-1.380,-0.198,-4.202,-4.573,-0.162
C5,1.494,-0.620,-0.100,0.859,-2.477,-0.879
N6,1.602,0.634,-0.007,2.548,-0.627,0.614
C7,0.516,1.402,0.149,-1.868,0.336,4.660
C8,-0.201,1.764,-0.871,-1.776,2.558,-7.005
C9,-1.341,2.594,-0.925,-2.360,2.986,3.602
C10,-1.851,3.057,0.387,6.051,-5.008,-1.700
F11,-2.924,3.691,0.535,-2.946,2.159,0.402
C12,-1.126,2.506,1.555,-5.806,3.094,0.342
C13,-0.069,1.728,1.447,2.299,-1.334,-1.807
H14,2.217,-3.264,-0.667,-0.816,0.500,0.603
H15,1.398,-4.245,0.623,-0.197,0.561,-1.453
H16,-0.866,-3.376,-0.327,-2.421,-0.532,-0.093
H17,-0.776,-0.897,-0.190,1.725,0.119,0.183
H18,2.443,-1.229,-0.214,-1.081,0.874,0.199
H19,0.174,1.625,-1.927,-0.054,-0.480,1.332
H20,-1.844,3.161,-1.780,1.115,-1.625,0.748
H21,-1.725,2.671,2.561,1.690,-0.352,-1.934
H22,0.240,1.273,2.335,1.062,-0.659,1.060

## CC(=O)Oc1nccc(Cl)n1

Energy above the relaxed shape: 0.279 eV

atom,x (Å),y (Å),z (Å),Fx (eV/Å),Fy (eV/Å),Fz (eV/Å)
C1,-1.861,2.117,-1.783,0.554,-1.186,-1.513
C2,-0.979,0.937,-1.383,-0.084,0.864,1.255
O3,-0.483,0.073,-2.042,-0.349,0.340,-0.002
O4,-0.769,1.033,0.009,0.132,-0.902,-0.916
C5,0.033,0.000,0.485,-1.274,0.581,0.264
N6,-0.597,-1.090,0.895,-0.138,0.365,-0.376
C7,0.214,-2.005,1.403,-2.021,-1.301,0.201
C8,1.552,-1.853,1.511,3.055,-1.211,0.734
C9,2.117,-0.676,1.051,-2.204,1.072,-0.289
Cl10,3.778,-0.355,1.150,0.179,0.058,-0.043
N11,1.291,0.299,0.563,2.606,-0.674,0.200
H12,-2.003,2.024,-2.888,0.050,0.371,0.986
H13,-1.373,3.048,-1.512,0.029,-0.015,-0.029
H14,-2.813,2.046,-1.283,-0.199,-0.024,0.192
H15,-0.284,-2.940,1.726,0.471,0.664,-0.119
H16,2.199,-2.664,1.946,-0.809,0.999,-0.547

## C=C/C=C(/C)C=C

Energy above the relaxed shape: 5.758 eV

atom,x (Å),y (Å),z (Å),Fx (eV/Å),Fy (eV/Å),Fz (eV/Å)
C1,-0.592,2.810,-1.487,-0.730,-5.099,-2.520
C2,-0.409,1.528,-1.221,0.149,1.796,2.967
C3,-0.057,1.020,0.053,0.940,1.181,-1.022
C4,0.212,-0.224,0.415,-0.189,-0.445,1.858
C5,0.787,-0.332,1.892,-0.121,-7.975,-0.911
C6,-0.247,-1.331,-0.455,4.516,-5.152,9.785
C7,0.045,-2.685,0.014,-7.133,13.075,-5.162
H8,-0.420,3.598,-0.993,1.762,5.243,4.650
H9,-1.065,3.057,-2.341,-1.265,0.505,-3.169
H10,-0.711,0.782,-1.773,-1.600,-3.055,-4.017
H11,0.137,1.829,0.650,0.822,1.504,2.270
H12,1.877,-1.162,1.967,-3.084,2.604,-0.587
H13,0.019,-1.104,2.490,1.838,2.260,-1.206
H14,1.048,0.482,2.484,0.005,1.709,0.316
H15,-0.441,-1.206,-1.374,-2.020,1.142,-6.477
H16,0.578,-2.842,0.701,6.813,-1.602,10.529
H17,0.073,-3.344,-0.606,-0.704,-7.691,-7.304

## N#Cc1ccc([C@@H](CO)C[N+](=O)[O-])cc1

Energy above the relaxed shape: 2.232 eV

atom,x (Å),y (Å),z (Å),Fx (eV/Å),Fy (eV/Å),Fz (eV/Å)
N1,2.190,-0.291,-5.055,6.778,-1.517,-14.467
C2,1.724,-0.192,-4.111,-7.048,1.880,16.832
C3,1.243,-0.032,-2.652,-1.584,-1.625,-6.032
C4,2.140,0.265,-1.704,-2.084,0.283,2.106
C5,1.571,0.397,-0.461,0.629,1.020,3.942
C6,0.219,0.216,-0.114,1.119,-0.135,-2.545
C7,-0.309,0.416,1.228,-0.441,-2.520,3.100
C8,-1.417,1.422,1.360,0.357,-0.141,-0.468
O9,-1.812,1.470,2.730,-1.384,2.054,-0.791
C10,-0.904,-0.967,1.812,2.038,0.886,0.724
N11,0.163,-2.079,1.803,1.717,5.456,1.946
O12,1.286,-1.784,2.267,-1.127,-0.221,-0.275
O13,-0.133,-3.081,1.318,-1.173,-4.597,-1.953
C14,-0.626,-0.166,-1.154,4.377,0.573,-2.471
C15,-0.140,-0.298,-2.498,1.307,0.803,3.580
H16,3.122,0.504,-1.840,2.302,0.287,-0.643
H17,2.183,0.726,0.437,-0.357,-0.501,-1.375
H18,0.470,0.645,1.979,-0.126,0.209,-0.639
H19,-2.229,1.167,0.667,-0.175,-0.001,0.358
H20,-0.966,2.328,0.979,-0.218,0.774,0.264
H21,-2.437,2.260,2.776,1.255,-1.701,0.222
H22,-1.687,-1.358,1.239,-1.119,-0.482,-0.963
H23,-1.226,-0.881,2.856,0.241,0.237,-0.329
H24,-1.567,-0.288,-0.911,-4.781,-0.849,0.644
H25,-0.752,-0.596,-3.300,-0.505,-0.173,-0.767

## CC#CCO[SiH2]B(O)O

Energy above the relaxed shape: 0.252 eV

atom,x (Å),y (Å),z (Å),Fx (eV/Å),Fy (eV/Å),Fz (eV/Å)
C1,2.766,1.240,0.377,-1.339,-2.498,0.364
C2,1.586,0.984,-0.475,1.870,0.513,1.216
C3,0.629,0.787,-1.157,-1.370,-0.669,-1.233
C4,-0.500,0.471,-2.050,-0.650,2.901,0.312
O5,-1.687,0.197,-1.356,-0.251,-0.979,0.730
Si6,-1.820,-1.193,-0.413,-1.310,0.629,-0.339
B7,-1.186,-0.920,1.477,-0.680,-1.155,0.358
O8,-0.364,0.061,1.868,0.379,0.496,0.351
O9,-1.646,-1.815,2.418,0.543,0.580,0.381
H10,2.474,1.054,1.420,0.163,0.295,-0.224
H11,3.549,0.518,0.155,0.018,0.051,-0.123
H12,3.130,2.197,0.251,0.687,1.998,-0.167
H13,-0.754,1.417,-2.615,0.559,-1.032,0.245
H14,-0.255,-0.290,-2.736,0.393,-0.995,-0.778
H15,-3.310,-1.504,-0.421,0.771,0.116,0.011
H16,-1.111,-2.257,-1.109,0.283,-0.391,-0.194
H17,-0.105,0.582,1.110,0.292,0.370,-0.200
H18,-1.270,-1.598,3.297,-0.353,-0.229,-0.710